**Calculated conformers of C#C[C@]1(C(F)(F)C=O)C[C@@](C)(S)CN[C@H]1SC (gas phase, atoms numbered as in the SMILES, hydrogens last, machine-learned potential, ±0.4 kJ/mol)**

conformer: shape | relative energy (kJ/mol)
- 1: C2-C3-C4-F5 -160°; C3-C4-C7-O8 -37°; C9-C10-S12-H25 58°; N14-C15-S16-C17 -66°; C2 on C3 axial; C4 on C3 equatorial; C11 on C10 axial; S12 on C10 equatorial; S16 on C15 axial | 0.0
- 2: C2-C3-C4-F5 -160°; C3-C4-C7-O8 -38°; C9-C10-S12-H25 -174°; N14-C15-S16-C17 -66°; C2 on C3 axial; C4 on C3 equatorial; C11 on C10 axial; S12 on C10 equatorial; S16 on C15 axial | 3.1
- 3: C2-C3-C4-F5 -58°; C3-C4-C7-O8 -138°; C9-C10-S12-H25 -75°; N14-C15-S16-C17 -131°; C2 on C3 axial; C4 on C3 equatorial; C11 on C10 axial; S12 on C10 equatorial; S16 on C15 axial | 3.6
- 4: C2-C3-C4-F5 -160°; C3-C4-C7-O8 -37°; C9-C10-S12-H25 -74°; N14-C15-S16-C17 -66°; C2 on C3 axial; C4 on C3 equatorial; C11 on C10 axial; S12 on C10 equatorial; S16 on C15 axial | 3.9
- 5: C2-C3-C4-F5 -90°; C3-C4-C7-O8 -118°; C9-C10-S12-H25 -36°; N14-C15-S16-C17 -67°; C2 on C3 equatorial; C4 on C3 axial; C11 on C10 equatorial; S12 on C10 axial; S16 on C15 equatorial | 20.0